Conformers of O=C(OC[N+](=O)[O-])c1ccccc1 (computed, gas phase, atoms numbered as in the SMILES, hydrogens last, ±0.4 kJ/mol):

| conformer | shape | ΔE (kJ/mol) |
| --- | --- | --- |
| 1 | O1-C2-O3-C4 -4°; C2-O3-C4-N5 -79°; O3-C4-N5-O6 -178°; O1-C2-C8-C9 177° | 0.00 |
| 2 | O1-C2-O3-C4 0°; C2-O3-C4-N5 179°; O3-C4-N5-O6 180°; O1-C2-C8-C9 -180° | 12.43 |